## Deprotonation enthalpies (computed, gas phase, 298.15 K, ±0.5 kcal/mol)

### CC(=O)OC(Cl)CO

| ion formed | atom | deprotonation enthalpy (kcal/mol) |
| --- | --- | --- |
| [CH2-]C(=O)OC(Cl)CO | C | 353.7 |
| CC(=O)OC(Cl)C[O-] | O | 362.6 |

### [N-]=[N+]=NC=CC(=O)O

| ion formed | atom | deprotonation enthalpy (kcal/mol) |
| --- | --- | --- |
| [N-]=[N+]=NC=CC(=O)[O-] | O | 338.9 |

### COC(C)(O)CCO

| ion formed | atom | deprotonation enthalpy (kcal/mol) |
| --- | --- | --- |
| COC(C)([O-])CCO | O | 353.0 |

### C#Cc1nc(C=C)cs1

| ion formed | atom | deprotonation enthalpy (kcal/mol) |
| --- | --- | --- |
| [C-]#Cc1nc(C=C)cs1 | C | 361.2 |